# Conformers of C#CCCC(O)O, computed (isolated molecules, atoms numbered as in the SMILES, hydrogens last, machine-learned potential, ±0.4 kJ/mol)

conformer: shape, relative energy (kJ/mol)
- 1: C2-C3-C4-C5 64°; C3-C4-C5-O6 51°; C4-C5-O6-H14 -176°; C4-C5-O7-H15 49°, 0.00
- 2: C2-C3-C4-C5 63°; C3-C4-C5-O6 -176°; C4-C5-O6-H14 -58°; C4-C5-O7-H15 -176°, 2.48
- 3: C2-C3-C4-C5 -177°; C3-C4-C5-O6 -61°; C4-C5-O6-H14 180°; C4-C5-O7-H15 56°, 4.03
- 4: C2-C3-C4-C5 -180°; C3-C4-C5-O6 65°; C4-C5-O6-H14 -61°; C4-C5-O7-H15 -178°, 7.49
- 5: C2-C3-C4-C5 -80°; C3-C4-C5-O6 48°; C4-C5-O6-H14 41°; C4-C5-O7-H15 -179°, 8.17